**Reaction energies, calculated (gas phase, 298.15 K, machine-learned potential, ±0.7 kcal/mol)**

reaction	type	ΔH (kcal/mol)	Gibbs energy of reaction (kcal/mol)
CC(=O)NCC(=O)N(C)CC(N)=O + chlorine (ClCl) = CC(=O)NCC(=O)N(CCl)CC(N)=O + hydrogen chloride (Cl)	chlorination of a saturated carbon	-29.7	-28.9
CC(=O)NCC(=O)N(C)CC(N)=O + methane (C) = CCNC(C)=O + CN(C=O)CC(N)=O	exchange of groups with methane	7.9	4.6
CC(=O)NCC(=O)N(C)CC=O + hydrogen ([H][H]) = CC(=O)NCC(=O)N(C)CCO	hydrogenation of the C=O bond	-19.7	-9.8
CC(=O)NCC(=O)N(C)CC=O + water (O) = CC(=O)NCC(=O)O + CNCC=O	hydrolysis of the C(=O)-N bond	7.6	5.7